Conformers, calculated (gas phase, atoms numbered as in the SMILES, hydrogens last, from a machine-learned potential, ±0.004 eV)

CC#C[C@H]1C(=O)OC[C@@H]1CC#N:

| conformer | shape | energy above the lowest (eV) |
| --- | --- | --- |
| 1 | C8-C9-C10-C11 -58° | 0.000 |
| 2 | C8-C9-C10-C11 62° | 0.015 |
| 3 | C8-C9-C10-C11 62° | 0.016 |
| 4 | C8-C9-C10-C11 65° | 0.025 |
| 5 | C8-C9-C10-C11 -176° | 0.042 |

CC#C[C@H]1C(=O)OC[C@H]1OC:

| conformer | shape | energy above the lowest (eV) |
| --- | --- | --- |
| 1 | C8-C9-O10-C11 -177° | 0.000 |
| 2 | C8-C9-O10-C11 -155° | 0.025 |
| 3 | C8-C9-O10-C11 57° | 0.041 |
| 4 | C8-C9-O10-C11 -82° | 0.046 |
| 5 | C8-C9-O10-C11 -72° | 0.079 |

CC#C[C@H]1C(=O)OC[C@H]1Oc1ccccc1:

| conformer | shape | energy above the lowest (eV) |
| --- | --- | --- |
| 1 | C8-C9-O10-C11 -159°; C9-O10-C11-C12 -1° | 0.000 |
| 2 | C8-C9-O10-C11 -175°; C9-O10-C11-C12 5° | 0.000 |
| 3 | C8-C9-O10-C11 -156°; C9-O10-C11-C12 174° | 0.001 |
| 4 | C8-C9-O10-C11 -79°; C9-O10-C11-C12 0° | 0.005 |
| 5 | C8-C9-O10-C11 -75°; C9-O10-C11-C12 -5° | 0.057 |

CC#C[C@H]1C(=O)OC[C@H]1[N+](=O)[O-]:

| conformer | shape | energy above the lowest (eV) |
| --- | --- | --- |
| 1 | C8-C9-N10-O11 -129° | 0.000 |
| 2 | C8-C9-N10-O11 177° | 0.008 |

19
CC#C[C@H]1C(=O)OC[C@H]1[N+](=O)[O-] conformer 1, 0.000 eV
C 2.0137 -2.0419 -2.1586
C 1.2046 -1.0015 -1.5357
C 0.5180 -0.1521 -1.0285
C -0.3086 0.8345 -0.3618
C -1.8189 0.5989 -0.4843
O -2.4149 0.1534 -1.4103
O -2.4227 1.0588 0.6394
C -1.4680 1.4848 1.6099
C -0.1036 0.9805 1.1458
N 0.1879 -0.3567 1.7504
O 1.2611 -0.4961 2.3115
O -0.6763 -1.2101 1.6299
H 2.8710 -1.6104 -2.6707
H 2.3754 -2.7404 -1.4069
H 1.4202 -2.5948 -2.8837
H -0.1391 1.8238 -0.7994
H -1.4680 2.5733 1.6533
H -1.7576 1.0774 2.5741
H 0.7256 1.6187 1.4256

19
CC#C[C@H]1C(=O)OC[C@H]1[N+](=O)[O-] conformer 2, 0.008 eV
C -2.2211 -2.3975 0.5443
C -1.1206 -1.4468 0.6507
C -0.2110 -0.6639 0.7601
C 0.8712 0.3123 0.8286
C 2.1557 -0.3056 0.2553
O 2.9380 -1.0033 0.8172
O 2.2927 0.0722 -1.0409
C 1.1839 0.8834 -1.4559
C 0.6658 1.4683 -0.1517
N -0.7491 1.9307 -0.2175
O -1.2207 2.3527 0.8238
O -1.3251 1.8677 -1.2912
H -1.9224 -3.3685 0.9332
H -2.5206 -2.5198 -0.4944
H -3.0813 -2.0476 1.1109
H 1.0435 0.6396 1.8498
H 1.5526 1.6263 -2.1540
H 0.4285 0.2629 -1.9314
H 1.2401 2.3366 0.1631